**Calculated conformers (isolated molecules, atoms numbered as in the SMILES, hydrogens last, from a machine-learned potential, ±0.004 eV)**

**Cc1nc(S[C@@]2(C(N)=O)CC[C@@H](OC(F)(F)F)[C@@H](O)S2)cs1**

conformer,shape,relative energy (eV)
1,N3-C4-S5-C6 -73°; C4-S5-C6-C7 -45°; S5-C6-C7-N8 -79°; C6-C7-N8-H26 174°; C11-C12-O13-C14 -100°; S5 on C6 equatorial; C7 on C6 axial; O13 on C12 axial; O19 on C18 equatorial,0.000
2,N3-C4-S5-C6 52°; C4-S5-C6-C7 -73°; S5-C6-C7-N8 -32°; C6-C7-N8-H26 19°; C11-C12-O13-C14 -101°; S5 on C6 equatorial; C7 on C6 axial; O13 on C12 axial; O19 on C18 equatorial,0.059
3,N3-C4-S5-C6 -65°; C4-S5-C6-C7 92°; S5-C6-C7-N8 -51°; C6-C7-N8-H26 -177°; C11-C12-O13-C14 -135°; hydrogen bond N8-H···N3 1.97 Å,0.114
4,N3-C4-S5-C6 56°; C4-S5-C6-C7 -69°; S5-C6-C7-N8 -45°; C6-C7-N8-H26 174°; C11-C12-O13-C14 -110°; hydrogen bond O19-H···O13 2.11 Å,0.179
5,N3-C4-S5-C6 58°; C4-S5-C6-C7 -68°; S5-C6-C7-N8 -46°; C6-C7-N8-H26 28°; C11-C12-O13-C14 -134°; hydrogen bond O19-H···O13 2.12 Å,0.182

**Cc1nc(S[C@@]2(C(N)=O)CC[C@H](OC(F)(F)F)[C@@H](O)S2)cs1**

conformer,shape,relative energy (eV)
1,N3-C4-S5-C6 -64°; C4-S5-C6-C7 94°; S5-C6-C7-N8 -76°; C6-C7-N8-H26 168°; C11-C12-O13-C14 111°; S5 on C6 equatorial; C7 on C6 axial; O13 on C12 equatorial; O19 on C18 equatorial; hydrogen bond N8-H···N3 2.04 Å,0.000
2,N3-C4-S5-C6 67°; C4-S5-C6-C7 167°; S5-C6-C7-N8 -88°; C6-C7-N8-H26 3°; C11-C12-O13-C14 103°; S5 on C6 equatorial; C7 on C6 axial; O13 on C12 equatorial; O19 on C18 equatorial,0.039
3,N3-C4-S5-C6 -169°; C4-S5-C6-C7 52°; S5-C6-C7-N8 45°; C6-C7-N8-H26 -22°; C11-C12-O13-C14 109°; S5 on C6 equatorial; C7 on C6 axial; O13 on C12 equatorial; O19 on C18 equatorial,0.059
4,N3-C4-S5-C6 67°; C4-S5-C6-C7 -68°; S5-C6-C7-N8 -47°; C6-C7-N8-H26 173°; C11-C12-O13-C14 139°,0.070
5,N3-C4-S5-C6 -69°; C4-S5-C6-C7 -58°; S5-C6-C7-N8 -52°; C6-C7-N8-H26 18°; C11-C12-O13-C14 139°,0.118

**Cc1nc(S[C@@]2(C(N)=O)CC[C@H](OC(F)(F)F)[C@H](O)S2)cs1**

conformer,shape,relative energy (eV)
1,N3-C4-S5-C6 -61°; C4-S5-C6-C7 71°; S5-C6-C7-N8 35°; C6-C7-N8-H26 -27°; C11-C12-O13-C14 109°; S5 on C6 equatorial; C7 on C6 axial; O13 on C12 equatorial; O19 on C18 axial; hydrogen bond O19-H···O9 1.74 Å,0.000
2,N3-C4-S5-C6 91°; C4-S5-C6-C7 -162°; S5-C6-C7-N8 37°; C6-C7-N8-H26 177°; C11-C12-O13-C14 126°; S5 on C6 equatorial; C7 on C6 axial; O13 on C12 equatorial; O19 on C18 axial; hydrogen bond O19-H···O9 1.77 Å,0.070
3,N3-C4-S5-C6 -83°; C4-S5-C6-C7 -68°; S5-C6-C7-N8 -68°; C6-C7-N8-H26 12°; C11-C12-O13-C14 101°; S5 on C6 axial; C7 on C6 equatorial; O13 on C12 axial; O19 on C18 equatorial,0.105
4,N3-C4-S5-C6 89°; C4-S5-C6-C7 -167°; S5-C6-C7-N8 -72°; C6-C7-N8-H26 -25°; C11-C12-O13-C14 73°; S5 on C6 equatorial; C7 on C6 axial; O13 on C12 equatorial; O19 on C18 axial,0.174
5,N3-C4-S5-C6 60°; C4-S5-C6-C7 -68°; S5-C6-C7-N8 -46°; C6-C7-N8-H26 173°; C11-C12-O13-C14 133°,0.252

**C=C[C@@H]1C[C@@H](C#N)C[C@@H](C(=O)Nc2ccccc2OC)S1**

conformer,shape,relative energy (eV)
1,C1-C2-C3-C4 -9°; C8-C9-C10-O11 -11°; C9-C10-N12-C13 179°; C10-N12-C13-C14 -4°; C17-C18-O19-C20 1°; C2 on C3 axial; C6 on C5 equatorial; C10 on C9 equatorial,0.000
2,C1-C2-C3-C4 134°; C8-C9-C10-O11 -92°; C9-C10-N12-C13 -177°; C10-N12-C13-C14 -1°; C17-C18-O19-C20 -1°; C2 on C3 axial; C6 on C5 equatorial; C10 on C9 equatorial,0.004
3,C1-C2-C3-C4 -11°; C8-C9-C10-O11 -94°; C9-C10-N12-C13 -177°; C10-N12-C13-C14 -2°; C17-C18-O19-C20 0°; C2 on C3 axial; C6 on C5 equatorial; C10 on C9 equatorial,0.023
4,C1-C2-C3-C4 -10°; C8-C9-C10-O11 83°; C9-C10-N12-C13 175°; C10-N12-C13-C14 5°; C17-C18-O19-C20 0°; C2 on C3 axial; C6 on C5 equatorial; C10 on C9 equatorial,0.099

**CS[C@@H]1C[C@H](N[C@@]2(NO)C[C@@H](Cl)CN[C@@H]2F)[C@]1(O)F**

conformer,shape,relative energy (eV)
1,C1-S2-C3-C4 -77°; C4-C5-N6-C7 -177°; C5-N6-C7-N8 44°; N6-C7-N8-O9 82°; C7-N8-O9-H29 -100°; N6 on C7 equatorial; N8 on C7 axial; Cl12 on C11 equatorial; F16 on C15 equatorial,0.000
2,C1-S2-C3-C4 -77°; C4-C5-N6-C7 -179°; C5-N6-C7-N8 43°; N6-C7-N8-O9 80°; C7-N8-O9-H29 -98°; N6 on C7 axial; N8 on C7 equatorial; Cl12 on C11 axial; F16 on C15 axial,0.053
3,C1-S2-C3-C4 -77°; C4-C5-N6-C7 179°; C5-N6-C7-N8 50°; N6-C7-N8-O9 79°; C7-N8-O9-H29 -103°,0.139
4,C1-S2-C3-C4 172°; C4-C5-N6-C7 174°; C5-N6-C7-N8 -180°; N6-C7-N8-O9 159°; C7-N8-O9-H29 104°; hydrogen bond O18-H···N14 1.88 Å,0.188
5,C1-S2-C3-C4 173°; C4-C5-N6-C7 160°; C5-N6-C7-N8 171°; N6-C7-N8-O9 -61°; C7-N8-O9-H29 -106°,0.314

**N[C@@H]1CCC[C@@]2(N)CNCN[C@@H]2[C@@H](OC(F)(F)F)C1**

conformer,shape,relative energy (eV)
1,H20-N1-C2-C3 -59°; C5-C6-N7-H29 32°; C12-C13-O14-C15 -128°; C13-O14-C15-F16 180°; C5 on C6 equatorial; N7 on C6 axial; C13 on C12 equatorial,0.000
2,H20-N1-C2-C3 -178°; C5-C6-N7-H29 33°; C12-C13-O14-C15 -128°; C13-O14-C15-F16 59°; C5 on C6 equatorial; N7 on C6 axial; C13 on C12 equatorial,0.040
3,H20-N1-C2-C3 64°; C5-C6-N7-H29 59°; C12-C13-O14-C15 -126°; C13-O14-C15-F16 -59°; C5 on C6 equatorial; N7 on C6 axial; C13 on C12 equatorial,0.103
4,H20-N1-C2-C3 -179°; C5-C6-N7-H29 164°; C12-C13-O14-C15 -128°; C13-O14-C15-F16 179°; C5 on C6 equatorial; N7 on C6 axial; C13 on C12 equatorial,0.106
5,H20-N1-C2-C3 -58°; C5-C6-N7-H29 177°; C12-C13-O14-C15 -113°; C13-O14-C15-F16 65°; C5 on C6 equatorial; N7 on C6 axial; C13 on C12 equatorial,0.144